Reaction thermochemistry (computed, isolated molecules, 298.15 K, ±3 kJ/mol):

reaction: type, ΔH (kJ/mol)
- COC(O)C(O)(CC(N)=O)OC -> COC(O)C(=O)CC(N)=O + methanol (CO): reverse of the addition of methanol to the carbonyl group, 50.9
- COC(O)C(O)(C#N)CC(N)=O -> COC(O)C(=O)CC(N)=O + hydrogen cyanide (C#N): reverse of the addition of hydrogen cyanide to the carbonyl group, 63.6
- NC(=O)CC(=O)C(O)OCCl + hydrogen chloride (Cl) -> COC(O)C(=O)CC(N)=O + chlorine (ClCl): reverse of the chlorination of a saturated carbon, 131.2
- COC(O)C(CC(N)=O)=NO + water (O) -> COC(O)C(=O)CC(N)=O + hydroxylamine (NO): reverse of the oxime formation, 57.8
- COC(O)(Cl)C(=O)CC(N)=O + hydrogen chloride (Cl) -> COC(O)C(=O)CC(N)=O + chlorine (ClCl): reverse of the chlorination of a saturated carbon, 132.9
- COC(O)C(O)(O)CC(N)=O -> COC(O)C(=O)CC(N)=O + water (O): reverse of the hydration of the carbonyl group, 51.6
- acetamide (CC(N)=O) + COC(O)C(C)=O -> COC(O)C(=O)CC(N)=O + methane (C): reverse of the exchange of groups with methane, -7.2
- CN=C(CC(N)=O)C(O)OC + water (O) -> COC(O)C(=O)CC(N)=O + methylamine (CN): reverse of the imine formation with methylamine, 14.1
- CCc1cc(C(C)O)cc(C(F)(F)F)n1 -> CCc1cc(C(C)=O)cc(C(F)(F)F)n1 + hydrogen ([H][H]): reverse of the hydrogenation of the C=O bond, 58.8
- CC(=O)c1cc(CCCl)nc(C(F)(F)F)c1 + hydrogen chloride (Cl) -> CCc1cc(C(C)=O)cc(C(F)(F)F)n1 + chlorine (ClCl): reverse of the chlorination of a saturated carbon, 120.0
- CCc1cc(C(C)=NO)cc(C(F)(F)F)n1 + water (O) -> CCc1cc(C(C)=O)cc(C(F)(F)F)n1 + hydroxylamine (NO): reverse of the oxime formation, 48.4
- CCc1cc(C(C)(O)OC)cc(C(F)(F)F)n1 -> CCc1cc(C(C)=O)cc(C(F)(F)F)n1 + methanol (CO): reverse of the addition of methanol to the carbonyl group, 37.9
- CCc1cc(C(C)=O)c([N+](=O)[O-])c(C(F)(F)F)n1 + water (O) -> CCc1cc(C(C)=O)cc(C(F)(F)F)n1 + nitric acid (O[N+](=O)[O-]): reverse of the nitration of the aromatic ring with nitric acid, 69.3
- CC(=O)c1cc(C(C)Cl)nc(C(F)(F)F)c1 + hydrogen chloride (Cl) -> CCc1cc(C(C)=O)cc(C(F)(F)F)n1 + chlorine (ClCl): reverse of the chlorination of a saturated carbon, 122.3
- CCc1nc(C(F)(F)F)cc(C(C)=O)c1[N+](=O)[O-] + water (O) -> CCc1cc(C(C)=O)cc(C(F)(F)F)n1 + nitric acid (O[N+](=O)[O-]): reverse of the nitration of the aromatic ring with nitric acid, 86.4
- CCc1cc(C(C)(O)C#N)cc(C(F)(F)F)n1 -> CCc1cc(C(C)=O)cc(C(F)(F)F)n1 + hydrogen cyanide (C#N): reverse of the addition of hydrogen cyanide to the carbonyl group, 35.6
- acetic acid (CC(=O)O) + NCNCF -> CC(=O)NCNCF + water (O): reverse of the hydrolysis of the C(=O)-N bond, -24.5
- ethane (CC) + O=CNCNCF -> CC(=O)NCNCF + methane (C): reverse of the exchange of groups with methane, -38.4
- O=C(CCl)NCNCF + hydrogen chloride (Cl) -> CC(=O)NCNCF + chlorine (ClCl): reverse of the chlorination of a saturated carbon, 108.9
- CC(=O)NCNC(F)Cl + hydrogen chloride (Cl) -> CC(=O)NCNCF + chlorine (ClCl): reverse of the chlorination of a saturated carbon, 117.5
- CNCNCOc1sccc1C(Cl)Cl + hydrogen chloride (Cl) -> CNCNCOc1sccc1CCl + chlorine (ClCl): reverse of the chlorination of a saturated carbon, 102.7
- CNCNCOc1scc([N+](=O)[O-])c1CCl + water (O) -> CNCNCOc1sccc1CCl + nitric acid (O[N+](=O)[O-]): reverse of the nitration of the aromatic ring with nitric acid, 111.6
- CNCNCOc1scc(Cl)c1CCl + hydrogen chloride (Cl) -> CNCNCOc1sccc1CCl + chlorine (ClCl): reverse of the chlorination of the aromatic ring, 114.8
- CNCNCOc1sccc1CO + hydrogen chloride (Cl) -> CNCNCOc1sccc1CCl + water (O): reverse of the exchange of chlorine for hydroxyl, -30.9
- chloromethane (CCl) + CNCNCOc1sccc1C -> CNCNCOc1sccc1CCl + methane (C): reverse of the exchange of groups with methane, -18.7
- CNCNCOc1sc(Cl)cc1CCl + hydrogen chloride (Cl) -> CNCNCOc1sccc1CCl + chlorine (ClCl): reverse of the chlorination of the aromatic ring, 102.1
- CNCNCOc1sc([N+](=O)[O-])cc1CCl + water (O) -> CNCNCOc1sccc1CCl + nitric acid (O[N+](=O)[O-]): reverse of the nitration of the aromatic ring with nitric acid, 109.8
- ClCNCNCOc1sccc1CCl + hydrogen chloride (Cl) -> CNCNCOc1sccc1CCl + chlorine (ClCl): reverse of the chlorination of a saturated carbon, 136.0
- CS(=O)(=O)c1cc(Cl)[nH]n1 + hydrogen chloride (Cl) -> CS(=O)(=O)c1cc[nH]n1 + chlorine (ClCl): reverse of the chlorination of the aromatic ring, 103.4
- CS(=O)(=O)c1n[nH]cc1[N+](=O)[O-] + water (O) -> CS(=O)(=O)c1cc[nH]n1 + nitric acid (O[N+](=O)[O-]): reverse of the nitration of the aromatic ring with nitric acid, 87.6
- CS(=O)(=O)c1n[nH]cc1Cl + hydrogen chloride (Cl) -> CS(=O)(=O)c1cc[nH]n1 + chlorine (ClCl): reverse of the chlorination of the aromatic ring, 94.5
- O=S(=O)(CCl)c1cc[nH]n1 + hydrogen chloride (Cl) -> CS(=O)(=O)c1cc[nH]n1 + chlorine (ClCl): reverse of the chlorination of a saturated carbon, 96.8
- CS(=O)(=O)c1cc([N+](=O)[O-])[nH]n1 + water (O) -> CS(=O)(=O)c1cc[nH]n1 + nitric acid (O[N+](=O)[O-]): reverse of the nitration of the aromatic ring with nitric acid, 98.7
- O=C(CC=NO)Nc1cccc(S)c1 + water (O) -> O=CCC(=O)Nc1cccc(S)c1 + hydroxylamine (NO): reverse of the oxime formation, 57.0
- CC(=O)Nc1cccc(S)c1 + acetaldehyde (CC=O) -> O=CCC(=O)Nc1cccc(S)c1 + methane (C): reverse of the exchange of groups with methane, -10.6
- Nc1cccc(S)c1 + O=CCC(=O)O -> O=CCC(=O)Nc1cccc(S)c1 + water (O): reverse of the hydrolysis of the C(=O)-N bond, -20.2
- O=CCC(=O)Nc1cc(S)cc(Cl)c1 + hydrogen chloride (Cl) -> O=CCC(=O)Nc1cccc(S)c1 + chlorine (ClCl): reverse of the chlorination of the aromatic ring, 121.2
- O=C(CC(O)O)Nc1cccc(S)c1 -> O=CCC(=O)Nc1cccc(S)c1 + water (O): reverse of the hydration of the carbonyl group, 38.0
- O=C(O)CC(=O)Nc1cccc(S)c1 + water (O) -> O=CCC(=O)Nc1cccc(S)c1 + hydrogen peroxide (OO): reverse of the oxidation of the C(=O)-H group with hydrogen peroxide, 370.8
- COC(O)CC(=O)Nc1cccc(S)c1 -> O=CCC(=O)Nc1cccc(S)c1 + methanol (CO): reverse of the addition of methanol to the carbonyl group, 59.4
- O=CC(Cl)C(=O)Nc1cccc(S)c1 + hydrogen chloride (Cl) -> O=CCC(=O)Nc1cccc(S)c1 + chlorine (ClCl): reverse of the chlorination of a saturated carbon, 102.7
- FC(F)C1NCCC(Cl)O1 + hydrogen chloride (Cl) -> FC(F)C1NCCCO1 + chlorine (ClCl): reverse of the chlorination of a saturated carbon, 143.9
- CC1NCCCO1 + FCF -> FC(F)C1NCCCO1 + methane (C): reverse of the exchange of groups with methane, -15.6
- FC(F)C1NCC(Cl)CO1 + hydrogen chloride (Cl) -> FC(F)C1NCCCO1 + chlorine (ClCl): reverse of the chlorination of a saturated carbon, 129.2
- CN(C)c1nc(O)ccc1[N+](=O)[O-] + water (O) -> CN(C)c1cccc(O)n1 + nitric acid (O[N+](=O)[O-]): reverse of the nitration of the aromatic ring with nitric acid, 106.6
- CN(C)c1ccc(Cl)c(O)n1 + hydrogen chloride (Cl) -> CN(C)c1cccc(O)n1 + chlorine (ClCl): reverse of the chlorination of the aromatic ring, 111.7
- CN(C)c1ccc([N+](=O)[O-])c(O)n1 + water (O) -> CN(C)c1cccc(O)n1 + nitric acid (O[N+](=O)[O-]): reverse of the nitration of the aromatic ring with nitric acid, 137.1
- CN(C)c1cc(Cl)cc(O)n1 + hydrogen chloride (Cl) -> CN(C)c1cccc(O)n1 + chlorine (ClCl): reverse of the chlorination of the aromatic ring, 124.9
- CN(CCl)c1cccc(O)n1 + hydrogen chloride (Cl) -> CN(C)c1cccc(O)n1 + chlorine (ClCl): reverse of the chlorination of a saturated carbon, 138.1